**Conformers (computed, isolated molecules, atoms numbered as in the SMILES, hydrogens last, ±0.1 kcal/mol)**

**O=S(=O)(c1nn[nH]c1B(O)O)[C@@H]1CCC[C@H]2OCCC[C@@H]2C1**

| conformer | shape | energy above the lowest (kcal/mol) |
| --- | --- | --- |
| 1 | O1-S2-C4-N5 63°; N7-C8-B9-O10 178°; C8-B9-O10-H24 -1°; C8-B9-O11-H25 180°; O1-S2-C12-C13 -172°; C15 on C16 equatorial; C22 on C21 equatorial; hydrogen bond O10-H···O3 1.77 Å | 0.00 |
| 2 | O1-S2-C4-N5 52°; N7-C8-B9-O10 -179°; C8-B9-O10-H24 1°; C8-B9-O11-H25 -180°; O1-S2-C12-C13 -39°; C15 on C16 equatorial; C22 on C21 equatorial; hydrogen bond O10-H···O3 1.75 Å | 0.45 |
| 3 | O1-S2-C4-N5 -170°; N7-C8-B9-O10 177°; C8-B9-O10-H24 -2°; C8-B9-O11-H25 179°; O1-S2-C12-C13 -171°; C15 on C16 equatorial; C22 on C21 equatorial; hydrogen bond O10-H···O1 1.76 Å | 1.30 |
| 4 | O1-S2-C4-N5 173°; N7-C8-B9-O10 -177°; C8-B9-O10-H24 2°; C8-B9-O11-H25 -179°; O1-S2-C12-C13 -54°; C15 on C16 equatorial; C22 on C21 equatorial; hydrogen bond O10-H···O1 1.75 Å | 1.72 |
| 5 | O1-S2-C4-N5 132°; N7-C8-B9-O10 171°; C8-B9-O10-H24 179°; C8-B9-O11-H25 178°; O1-S2-C12-C13 80°; C15 on C16 equatorial; C22 on C21 equatorial | 12.56 |

**O=S(=O)(c1nn[nH]c1B(O)O)[C@@H]1CCC[C@H]2OCCC[C@H]2C1**

| conformer | shape | energy above the lowest (kcal/mol) |
| --- | --- | --- |
| 1 | O1-S2-C4-N5 64°; N7-C8-B9-O10 -2°; C8-B9-O10-H24 180°; C8-B9-O11-H25 -1°; O1-S2-C12-C13 173°; C15 on C16 equatorial; C22 on C21 axial; hydrogen bond O11-H···O3 1.77 Å | 0.00 |
| 2 | O1-S2-C4-N5 -178°; N7-C8-B9-O10 -3°; C8-B9-O10-H24 179°; C8-B9-O11-H25 0°; O1-S2-C12-C13 171°; C15 on C16 equatorial; C22 on C21 axial; hydrogen bond O11-H···O1 1.76 Å | 1.08 |
| 3 | O1-S2-C4-N5 56°; N7-C8-B9-O10 180°; C8-B9-O10-H24 0°; C8-B9-O11-H25 -180°; O1-S2-C12-C13 -38°; C15 on C16 axial; C22 on C21 equatorial; hydrogen bond O10-H···O3 1.75 Å | 2.41 |
| 4 | O1-S2-C4-N5 45°; N7-C8-B9-O10 -176°; C8-B9-O10-H24 1°; C8-B9-O11-H25 -179°; O1-S2-C12-C13 80°; C15 on C16 axial; C22 on C21 equatorial; hydrogen bond O10-H···O3 1.75 Å | 2.73 |
| 5 | O1-S2-C4-N5 40°; N7-C8-B9-O10 5°; C8-B9-O10-H24 -179°; C8-B9-O11-H25 2°; O1-S2-C12-C13 70°; C15 on C16 axial; C22 on C21 equatorial; hydrogen bond O11-H···O3 1.75 Å | 4.01 |